Tautomers (calculated, gas phase, 298.15 K, from a machine-learned potential, ±3 kJ/mol):

tautomer A	tautomer B	ΔH (A to B) (kJ/mol)	ΔG (A to B) (kJ/mol)
CC=C1N=c2ccc(F)cc2=N1	C=Cc1nc2ccc(F)cc2[nH]1	-87.9	-87.6
C=Cc1nc2cc(F)ccc2[nH]1	C=Cc1nc2ccc(F)cc2[nH]1	-0.9	-0.9
C=Cc1nc2cc(N(C)C)ccc2[nH]1	C=Cc1nc2ccc(N(C)C)cc2[nH]1	-1.0	-2.2
CC=C1N=c2ccc(N(C)C)cc2=N1	C=Cc1nc2ccc(N(C)C)cc2[nH]1	-74.1	-74.8
CC=c1nc2c([nH]1)=CC(=N)C=C2	C=Cc1nc2ccc(N)cc2[nH]1	-97.5	-96.7
C=Cc1nc2cc(N)ccc2[nH]1	C=Cc1nc2ccc(N)cc2[nH]1	-2.8	-2.6
CC=C1N=c2ccc(N)cc2=N1	C=Cc1nc2ccc(N)cc2[nH]1	-76.6	-76.6
C=Cc1nc2cc(OC(=C)O)ccc2[nH]1	C=Cc1nc2ccc(OC(C)=O)cc2[nH]1	-101.8	-104.2
C=Cc1nc2ccc(OC(=C)O)cc2[nH]1	C=Cc1nc2ccc(OC(C)=O)cc2[nH]1	-101.2	-103.2
CC=C1N=c2ccc(OC(C)=O)cc2=N1	C=Cc1nc2ccc(OC(C)=O)cc2[nH]1	-90.5	-90.7
C=C(O)Oc1ccc2c(c1)=NC(=CC)N=2	C=Cc1nc2ccc(OC(C)=O)cc2[nH]1	-189.7	-192.3
C=Cc1nc2cc(OC)ccc2[nH]1	C=Cc1nc2ccc(OC)cc2[nH]1	-0.3	-0.4
CC=C1N=c2ccc(OC)cc2=N1	C=Cc1nc2ccc(OC)cc2[nH]1	-74.7	-74.9
C=CC1=NC2=CC=C(S)CC2=N1	C=Cc1nc2ccc(S)cc2[nH]1	-119.3	-118.2
CC=C1N=c2ccc(S)cc2=N1	C=Cc1nc2ccc(S)cc2[nH]1	-85.4	-87.7
C=CC1=NC2=CCC(=S)CC2=N1	C=Cc1nc2ccc(S)cc2[nH]1	-145.8	-148.9
CC=c1nc2c([nH]1)=CC(=S)C=C2	C=Cc1nc2ccc(S)cc2[nH]1	-77.7	-80.9
C=Cc1nc2cc([N+](=O)[O-])ccc2[nH]1	C=Cc1nc2ccc([N+](=O)[O-])cc2[nH]1	-0.3	-0.5
CC=C1N=c2ccc([N+](=O)[O-])cc2=N1	C=Cc1nc2ccc([N+](=O)[O-])cc2[nH]1	-101.7	-101.4
CC(O)=NC1=CC2=NC(C(=O)O)=NC2=CC1	CC(=O)Nc1ccc2nc(C(=O)O)[nH]c2c1	-182.4	-182.8
CC(=O)NC1=CC2=NC(C(=O)O)=NC2=CC1	CC(=O)Nc1ccc2nc(C(=O)O)[nH]c2c1	-141.1	-139.6
C=C(O)Nc1ccc2nc(C(=O)O)[nH]c2c1	CC(=O)Nc1ccc2nc(C(=O)O)[nH]c2c1	-103.6	-105.7
CC(=O)N=C1C=c2[nH]c(C(=O)O)nc2=CC1	CC(=O)Nc1ccc2nc(C(=O)O)[nH]c2c1	-159.6	-158.3